## Reaction energies (calculated, isolated molecules, 298.15 K, ±0.8 kcal/mol)

reaction                                                                         type                                             heat of reaction (kcal/mol)
CSN(N)C(=O)O + O → CSNN + O=C(O)O                                                hydrolysis of the C(=O)-N bond                   4.3
C#CCCC(=O)ON=CCC(=O)O + C → C#C + CCCC(=O)ON=CCC(=O)O                            exchange of groups with methane                  6.3
CC(=O)c1cccc(C(C)=O)n1 + O → CC(=O)c1cccc(C(C)(O)O)n1                            hydration of the carbonyl group                  -4.0
C=CC=CC(=O)OCc1ccc(Cl)cc1 + ClCl → C=CC=CC(=O)OC(Cl)c1ccc(Cl)cc1 + Cl            chlorination of a saturated carbon               -28.9
CCOc1ccnc(C(C)(C)C)n1 + O[N+](=O)[O-] → CCOc1cc([N+](=O)[O-])nc(C(C)(C)C)n1 + O  nitration of the aromatic ring with nitric acid  -27.8